Conformers of N#Cc1c[nH]c(S(=O)(=O)NCS[C@H]2C[C@H](/C=N/O)[C@H]3OCC[C@H]32)n1 (computed, gas phase, atoms numbered as in the SMILES, hydrogens last, machine-learned potential, ±0.4 kJ/mol)

conformer	shape	energy above the lowest (kJ/mol)
1	N5-C6-S7-O8 -120°; C6-S7-N10-C11 -63°; S7-N10-C11-S12 147°; N10-C11-S12-C13 -75°; C11-S12-C13-C14 165°	0.0
2	N5-C6-S7-O8 23°; C6-S7-N10-C11 -54°; S7-N10-C11-S12 -159°; N10-C11-S12-C13 72°; C11-S12-C13-C14 83°; hydrogen bond O18-H···O8 2.18 Å	8.8
3	N5-C6-S7-O8 -114°; C6-S7-N10-C11 73°; S7-N10-C11-S12 151°; N10-C11-S12-C13 -73°; C11-S12-C13-C14 82°	10.7
4	N5-C6-S7-O8 100°; C6-S7-N10-C11 61°; S7-N10-C11-S12 149°; N10-C11-S12-C13 -63°; C11-S12-C13-C14 179°	12.5
5	N5-C6-S7-O8 17°; C6-S7-N10-C11 80°; S7-N10-C11-S12 124°; N10-C11-S12-C13 -64°; C11-S12-C13-C14 94°	15.7